Proton affinities, calculated (isolated molecules, 298.15 K, machine-learned potential, ±0.02 eV):

**CP(C)C1C=CCC=C1**

ion formed: atom | proton affinity (eV)
- C[PH+](C)C1C=CCC=C1: P | 10.075

**Sc1cc(-c2ccccc2)ccn1**

- Sc1cc(-c2ccccc2)cc[nH+]1: N | 9.779
- [SH2+]c1cc(-c2ccccc2)ccn1: S | 8.252